Conformers, computed (gas phase, atoms numbered as in the SMILES, hydrogens last, ±0.004 eV):

CC(=O)N[C@H]1CCC[C@]2(C=O)CNCC[C@H]12:

| conformer | shape | relative energy (eV) |
| --- | --- | --- |
| 1 | C1-C2-N4-C5 180°; C2-N4-C5-C6 162°; C8-C9-C10-O11 -12°; N4 on C5 axial; C10 on C9 axial; C12 on C9 equatorial; C15 on C16 axial; C8 on C9 axial; C10 on C9 equatorial; C5 on C16 equatorial | 0.000 |
| 2 | C1-C2-N4-C5 174°; C2-N4-C5-C6 78°; C8-C9-C10-O11 136°; N4 on C5 axial; C10 on C9 axial; C12 on C9 equatorial; C15 on C16 axial; C8 on C9 axial; C10 on C9 equatorial; C5 on C16 equatorial; hydrogen bond N4-H···O11 1.98 Å | 0.031 |
| 3 | C1-C2-N4-C5 -3°; C2-N4-C5-C6 150°; C8-C9-C10-O11 -14°; N4 on C5 axial; C10 on C9 axial; C12 on C9 equatorial; C15 on C16 axial; C8 on C9 axial; C10 on C9 equatorial; C5 on C16 equatorial | 0.196 |
| 4 | C1-C2-N4-C5 -179°; C2-N4-C5-C6 135°; C8-C9-C10-O11 115° | 0.240 |
| 5 | C1-C2-N4-C5 -5°; C2-N4-C5-C6 77°; C8-C9-C10-O11 141°; N4 on C5 axial; C10 on C9 axial; C12 on C9 equatorial; C15 on C16 axial; C8 on C9 axial; C10 on C9 equatorial; C5 on C16 equatorial; hydrogen bond N4-H···O11 2.02 Å | 0.281 |

CC(=O)N[C@H]1CCC[C@]2(C=O)CNCC[C@@H]12:

| conformer | shape | relative energy (eV) |
| --- | --- | --- |
| 1 | C1-C2-N4-C5 177°; C2-N4-C5-C6 80°; C8-C9-C10-O11 125°; N4 on C5 axial; C10 on C9 axial; C12 on C9 equatorial; C15 on C16 equatorial; C8 on C9 equatorial; C10 on C9 axial; C5 on C16 equatorial; hydrogen bond N4-H···O11 1.93 Å | 0.000 |
| 2 | C1-C2-N4-C5 176°; C2-N4-C5-C6 134°; C8-C9-C10-O11 104°; hydrogen bond N4-H···O11 2.09 Å | 0.118 |
| 3 | C1-C2-N4-C5 -180°; C2-N4-C5-C6 143°; C8-C9-C10-O11 -167°; N4 on C5 axial; C10 on C9 axial; C12 on C9 equatorial; C15 on C16 equatorial; C8 on C9 equatorial; C10 on C9 axial; C5 on C16 equatorial; hydrogen bond N13-H···O11 2.28 Å | 0.147 |
| 4 | C1-C2-N4-C5 176°; C2-N4-C5-C6 132°; C8-C9-C10-O11 122°; hydrogen bond N4-H···O11 2.12 Å | 0.185 |

CC(=O)N[C@H]1CCC[C@@]2(C=O)CNCC[C@H]12:

| conformer | shape | relative energy (eV) |
| --- | --- | --- |
| 1 | C1-C2-N4-C5 -178°; C2-N4-C5-C6 -66°; C8-C9-C10-O11 -104°; N4 on C5 equatorial; C10 on C9 axial; C12 on C9 equatorial; C15 on C16 equatorial; C8 on C9 equatorial; C10 on C9 axial; C5 on C16 equatorial | 0.000 |
| 2 | C1-C2-N4-C5 -178°; C2-N4-C5-C6 -67°; C8-C9-C10-O11 -127°; N4 on C5 equatorial; C10 on C9 axial; C12 on C9 equatorial; C15 on C16 equatorial; C8 on C9 equatorial; C10 on C9 axial; C5 on C16 equatorial | 0.051 |
| 3 | C1-C2-N4-C5 179°; C2-N4-C5-C6 -60°; C8-C9-C10-O11 -133° | 0.266 |
| 4 | C1-C2-N4-C5 -4°; C2-N4-C5-C6 -72°; C8-C9-C10-O11 -126°; N4 on C5 equatorial; C10 on C9 axial; C12 on C9 equatorial; C15 on C16 equatorial; C8 on C9 equatorial; C10 on C9 axial; C5 on C16 equatorial | 0.282 |
| 5 | C1-C2-N4-C5 178°; C2-N4-C5-C6 135°; C8-C9-C10-O11 -131° | 0.295 |

CC(=O)N[C@H]1CCC[C@@]2(C=O)CNCC[C@@H]12:

| conformer | shape | relative energy (eV) |
| --- | --- | --- |
| 1 | C1-C2-N4-C5 -177°; C2-N4-C5-C6 160°; C8-C9-C10-O11 18°; N4 on C5 equatorial; C10 on C9 axial; C12 on C9 equatorial; C15 on C16 axial; C8 on C9 axial; C10 on C9 equatorial; C5 on C16 equatorial | 0.000 |
| 2 | C1-C2-N4-C5 -12°; C2-N4-C5-C6 150°; C8-C9-C10-O11 -134°; N4 on C5 equatorial; C10 on C9 axial; C12 on C9 equatorial; C15 on C16 axial; C8 on C9 axial; C10 on C9 equatorial; C5 on C16 equatorial | 0.084 |
| 3 | C1-C2-N4-C5 178°; C2-N4-C5-C6 166°; C8-C9-C10-O11 -129°; N4 on C5 equatorial; C10 on C9 axial; C12 on C9 equatorial; C15 on C16 axial; C8 on C9 axial; C10 on C9 equatorial; C5 on C16 equatorial | 0.092 |
| 4 | C1-C2-N4-C5 175°; C2-N4-C5-C6 78°; C8-C9-C10-O11 112°; hydrogen bond N4-H···N13 1.94 Å | 0.117 |
| 5 | C1-C2-N4-C5 173°; C2-N4-C5-C6 78°; C8-C9-C10-O11 111°; hydrogen bond N4-H···N13 1.93 Å | 0.135 |

CC(=O)N[C@H]1CCC[C@@]2(N(C)C)CCNC[C@]12C:

| conformer | shape | relative energy (eV) |
| --- | --- | --- |
| 1 | C1-C2-N4-C5 -176°; C2-N4-C5-C6 135°; C8-C9-N10-C11 45°; N4 on C5 equatorial; N10 on C9 axial; C13 on C9 equatorial; C16 on C17 equatorial; C18 on C17 axial; C8 on C9 equatorial; N10 on C9 axial; C18 on C17 axial; C5 on C17 equatorial | 0.000 |
| 2 | C1-C2-N4-C5 -179°; C2-N4-C5-C6 135°; C8-C9-N10-C11 -49°; N4 on C5 equatorial; N10 on C9 axial; C13 on C9 equatorial; C16 on C17 equatorial; C18 on C17 axial; C8 on C9 equatorial; N10 on C9 axial; C18 on C17 axial; C5 on C17 equatorial | 0.135 |
| 3 | C1-C2-N4-C5 -176°; C2-N4-C5-C6 130°; C8-C9-N10-C11 -174° | 0.182 |

CC(=O)N[C@H]1CCC[C@@]2(N(C)C)CCNC[C@@]12C:

| conformer | shape | relative energy (eV) |
| --- | --- | --- |
| 1 | C1-C2-N4-C5 -176°; C2-N4-C5-C6 129°; C8-C9-N10-C11 -162°; N4 on C5 equatorial; N10 on C9 axial; C13 on C9 equatorial; C16 on C17 axial; C18 on C17 equatorial; C8 on C9 axial; N10 on C9 equatorial; C18 on C17 axial; C5 on C17 equatorial | 0.000 |
| 2 | C1-C2-N4-C5 -176°; C2-N4-C5-C6 126°; C8-C9-N10-C11 -167°; N4 on C5 equatorial; N10 on C9 axial; C13 on C9 equatorial; C16 on C17 axial; C18 on C17 equatorial; C8 on C9 axial; N10 on C9 equatorial; C18 on C17 axial; C5 on C17 equatorial | 0.024 |
| 3 | C1-C2-N4-C5 179°; C2-N4-C5-C6 -46°; C8-C9-N10-C11 35°; N4 on C5 equatorial; N10 on C9 axial; C13 on C9 equatorial; C16 on C17 axial; C18 on C17 equatorial; C8 on C9 axial; N10 on C9 equatorial; C18 on C17 axial; C5 on C17 equatorial | 0.029 |
| 4 | C1-C2-N4-C5 4°; C2-N4-C5-C6 115°; C8-C9-N10-C11 158°; N4 on C5 equatorial; N10 on C9 axial; C13 on C9 equatorial; C16 on C17 axial; C18 on C17 equatorial; C8 on C9 axial; N10 on C9 equatorial; C18 on C17 axial; C5 on C17 equatorial | 0.055 |
| 5 | C1-C2-N4-C5 -176°; C2-N4-C5-C6 128°; C8-C9-N10-C11 -39°; N4 on C5 equatorial; N10 on C9 axial; C13 on C9 equatorial; C16 on C17 axial; C18 on C17 equatorial; C8 on C9 axial; N10 on C9 equatorial; C18 on C17 axial; C5 on C17 equatorial | 0.151 |